Geometry of O=C(O)[C@@H]1CCCCC[C@H]2NCC[C@]21F, C11H18FNO2, calculated (isolated molecules, Å, at the energy minimum):

Rotational constants (GHz): 0.720, 0.613, 0.425

33
C11H18FNO2
H -0.724 -2.473 1.840
C 0.641 -0.098 1.287
C -0.252 -2.512 0.854
C -1.783 0.028 -1.111
H -0.889 -2.407 -1.206
H -2.043 -0.336 -2.109
H 0.163 -3.517 0.754
H -2.047 -0.631 0.920
H 0.307 -0.441 -1.401
H 1.124 2.858 -0.265
C -0.304 0.418 -1.133
N 1.857 0.447 1.925
C 1.419 1.877 0.103
H -3.206 -1.260 -0.216
C -2.146 -1.040 -0.087
H 1.429 -1.546 -0.120
H -2.009 -3.189 -0.125
C -1.334 -2.336 -0.208
H -0.162 -0.098 2.027
F -0.815 1.717 0.789
H -2.375 0.924 -0.933
O 0.799 1.283 -3.095
H 2.655 -0.047 1.543
H 1.336 2.460 2.177
H 1.646 -1.919 1.571
O -0.865 2.478 -2.200
H 2.989 2.197 1.612
C 0.213 0.954 0.208
H -0.611 3.040 -2.943
C -0.046 1.409 -2.245
H 2.149 1.444 -0.586
C 0.921 -1.535 0.849
C 1.962 1.851 1.525